Electron affinities of radicals, computed (isolated molecules, 298.15 K, machine-learned potential, ±2 kJ/mol):

radical: anion, electron affinity (kJ/mol)
CC(=O)CCSCC[NH]: CC(=O)CCSCC[NH-], 141
CC(=O)[CH]CSCS: CC(=O)[CH-]CSCS, 208
CC(=O)[CH]CSCCN: CC(=O)[CH-]CSCCN, 209
[CH2]C(=O)CCSCCN: [CH2-]C(=O)CCSCCN, 214
[CH2]C(=O)CCSCS: [CH2-]C(=O)CCSCS, 218
CC(=O)CCSC[S]: CC(=O)CCSC[S-], 238